Vibrations of CC(C)(C)Cc1cc2c(cc1OC(F)(F)F)[C@H](F)[C@H](O)SC2, C15H18F4O2S (computed, isolated molecules, harmonic)

Frequencies (harmonic, cm-1): 30, 42, 46, 52, 63, 79, 89, 102, 131, 186, 208, 225, 234, 243, 254, 266, 295, 298, 308, 313, 322, 349, 369, 381, 404, 409, 420, 425, 445, 468, 490, 511, 523, 597, 617, 623, 655, 693, 701, 724, 742, 770, 779, 784, 821, 855, 893, 895, 909, 926, 936, 941, 953, 956, 962, 976, 1054, 1059, 1068, 1111, 1122, 1167, 1174, 1200, 1218, 1230, 1234, 1242, 1257, 1264, 1278, 1289, 1295, 1305, 1310, 1319, 1343, 1348, 1360, 1370, 1402, 1404, 1430, 1434, 1461, 1477, 1487, 1487, 1493, 1495, 1514, 1514, 1526, 1547, 1634, 1666, 3022, 3024, 3030, 3038, 3072, 3082, 3095, 3097, 3102, 3102, 3103, 3106, 3110, 3113, 3128, 3172, 3218, 3803
Zero-point energy: 824 kJ/mol
Entropy at 298.15 K (vibrations below 60 cm^-1 counted as 60): 632.5 J/(mol K)
Rotational constants (GHz): 0.378, 0.164, 0.126